## Geometry and vibrations (computed, isolated molecules, Å, at the energy minimum)

### OB(O)[C@H]1[C@@H]2CCN[C@H]2O[C@H]1C(F)F, C7H12BF2NO3

26
OB(O)[C@H]1[C@@H]2CCN[C@H]2O[C@H]1C(F)F C7H12BF2NO3
C -0.4919 -0.1403 0.8633
C 0.0713 -2.6209 0.3729
H 1.1507 0.2177 -0.4487
C 0.2192 2.1358 -0.5257
H -1.4385 0.3362 1.1344
F -0.3036 -3.7030 -0.3440
H 2.2224 -0.6543 2.7715
O -0.7403 -1.1952 -1.3330
H -0.9582 -0.0519 3.5021
O -0.0151 -0.1920 3.4270
C 0.2235 2.1639 -2.1026
H 1.1214 -2.4148 0.1772
H -0.5340 2.8547 -2.4666
H -0.6682 2.6408 -0.1426
C -0.8470 -1.4589 0.0755
N -0.0883 0.7928 -2.6107
H 1.1823 2.4837 -2.5030
C -0.6873 0.2054 -1.4363
H 0.7839 0.3028 -2.7810
F -0.0685 -2.9471 1.6921
H -1.8623 -1.7869 0.3106
B 0.4241 -0.3139 2.1424
H 1.0961 2.6206 -0.1042
C 0.1570 0.6423 -0.2725
O 1.7523 -0.5412 1.9423
H -1.7012 0.6236 -1.3404

Harmonic vibrations (cm^-1): 37, 63, 99, 100, 118, 138, 153, 227, 290, 298, 336, 370, 395, 481, 511, 522, 547, 586, 589, 639, 652, 674, 744, 796, 833, 874, 908, 956, 962, 1000, 1010, 1022, 1038, 1047, 1093, 1103, 1124, 1144, 1166, 1174, 1194, 1204, 1232, 1247, 1273, 1280, 1307, 1321, 1324, 1346, 1376, 1385, 1390, 1397, 1416, 1446, 1458, 1470, 1501, 1519, 2952, 3021, 3035, 3054, 3059, 3076, 3115, 3127, 3133, 3494, 3852, 3901
Zero-point energy: 548.6 kJ/mol
Entropy at 298.15 K (vibrations below 60 cm^-1 counted as 60): 472.6 J/(mol K)
Rotational constants (GHz): 0.944, 0.564, 0.396

### OB(O)[C@H]1[C@@H]2CCN[C@H]2O[C@@H]1C(F)F, C7H12BF2NO3

26
OB(O)[C@H]1[C@@H]2CCN[C@H]2O[C@@H]1C(F)F C7H12BF2NO3
H -0.6215 2.0802 2.8577
C -0.3325 -0.7585 -0.4898
H 1.4755 0.0197 -2.5840
C 1.2256 -0.8864 -0.6153
H -1.8178 1.7983 0.0748
F 1.0520 -1.9291 -2.7208
H -2.1094 -1.4913 1.2812
C 1.6857 -0.9088 -2.0538
C -1.4283 1.3192 0.9742
H -0.2715 -3.0775 -1.7346
O 1.8333 0.2455 0.0274
C -0.5393 2.2978 1.7933
B -1.0977 -2.1328 -0.2522
H 1.3218 2.9305 1.1018
O -2.0066 -2.2812 0.7516
H -2.2725 0.9619 1.5618
C -0.3859 0.2742 0.6258
O -0.9032 -3.2261 -1.0288
H -0.7148 -0.3065 -1.4147
N 0.8716 2.0641 1.3541
H 1.6082 -1.7863 -0.1291
F 3.0071 -1.1607 -2.1301
H -0.8383 3.3342 1.6412
H 0.5609 1.6741 -0.7009
H -0.0714 -0.2099 1.5581
C 0.7690 1.1554 0.2509

Harmonic vibrations (cm^-1): 34, 60, 72, 110, 120, 131, 156, 242, 289, 306, 342, 375, 391, 454, 526, 546, 551, 592, 605, 617, 644, 651, 696, 815, 872, 886, 923, 931, 989, 1009, 1024, 1034, 1051, 1061, 1074, 1094, 1116, 1142, 1159, 1184, 1187, 1205, 1214, 1228, 1251, 1298, 1309, 1328, 1334, 1346, 1375, 1384, 1399, 1418, 1433, 1451, 1457, 1461, 1504, 1532, 2905, 2994, 3013, 3051, 3055, 3061, 3092, 3103, 3112, 3571, 3866, 3898
Zero-point energy: 548.6 kJ/mol
Entropy at 298.15 K (vibrations below 60 cm^-1 counted as 60): 474.8 J/(mol K)
Rotational constants (GHz): 0.874, 0.568, 0.370

### OB(O)CC(=S)OCF, C3H6BFO3S

15
OB(O)CC(=S)OCF C3H6BFO3S
H 0.0940 1.6692 0.8200
S 1.2099 -1.0408 -1.3629
H 1.1183 -1.8124 0.9534
H -1.9015 1.0297 -2.7754
H -0.4493 -0.0210 -3.0732
H 1.7362 1.0151 0.6790
C 0.6736 0.7624 0.6652
H -0.0754 -0.3798 3.7317
O 0.7860 -1.5588 1.8235
C -1.2528 0.2490 -2.3939
O -0.0224 0.2806 3.0371
O -0.7373 0.7445 -1.1849
B 0.4617 -0.2458 1.8828
F -2.0016 -0.8586 -2.1416
C 0.3605 0.1668 -0.6606

Harmonic vibrations (cm^-1): 30, 51, 88, 109, 180, 294, 308, 358, 426, 470, 504, 610, 632, 634, 673, 760, 807, 863, 1036, 1047, 1073, 1088, 1120, 1175, 1196, 1260, 1297, 1326, 1371, 1455, 1464, 1467, 1518, 3056, 3100, 3136, 3179, 3732, 3851
Zero-point energy: 279.6 kJ/mol
Entropy at 298.15 K (vibrations below 60 cm^-1 counted as 60): 410.8 J/(mol K)
Rotational constants (GHz): 2.112, 0.800, 0.707

### N[C@H]1CCCCOC1, C6H13NO

21
N[C@H]1CCCCOC1 C6H13NO
C 1.1177 -0.7619 -0.0192
C -1.7970 0.4740 0.9893
H 1.8052 -0.0864 0.4988
O -1.6437 0.5323 -0.4160
C -0.4198 1.0795 -0.8628
N 1.6750 0.5922 -1.9498
H -2.0079 1.4742 1.3846
H 1.3680 0.9327 -2.8520
H -0.6659 -1.8885 0.4712
H -0.0010 -0.7421 -1.8391
H -2.6844 -0.1390 1.1405
H 0.1286 0.6343 1.9627
C 0.5623 -0.0250 -1.2282
H 1.7160 -1.6035 -0.3793
H -0.9868 -0.4904 2.6966
H 0.0205 1.7558 -0.1239
C -0.6123 -0.1349 1.7347
C 0.0779 -1.2693 0.9779
H 2.4010 -0.0897 -2.1272
H -0.6410 1.6680 -1.7554
H 0.5876 -1.9123 1.6966

Harmonic vibrations (cm^-1): 125, 159, 240, 260, 295, 312, 370, 405, 448, 529, 584, 778, 824, 851, 875, 913, 938, 980, 1021, 1038, 1053, 1107, 1117, 1134, 1189, 1210, 1251, 1277, 1285, 1309, 1319, 1340, 1368, 1376, 1399, 1416, 1427, 1438, 1491, 1494, 1498, 1511, 1519, 1657, 2977, 2997, 3015, 3021, 3035, 3036, 3060, 3070, 3075, 3083, 3096, 3498, 3584
Zero-point energy: 506.5 kJ/mol
Entropy at 298.15 K (vibrations below 60 cm^-1 counted as 60): 359.9 J/(mol K)
Rotational constants (GHz): 3.221, 1.749, 1.267

### CC#CC[C@H](OC(C)=O)c1ccco1, C11H12O3

26
CC#CC[C@H](OC(C)=O)c1ccco1 C11H12O3
H 1.5706 -1.5300 -3.1422
C 0.1967 -0.7492 -0.3875
H -3.6895 1.4620 -2.3529
C -0.4510 -1.9254 -0.5754
H -2.8667 2.8050 -3.1444
C 0.0392 -2.4603 -1.8088
H -1.1733 -2.3552 0.0954
H -3.8356 3.0933 -1.6992
C 2.5059 -0.8727 3.2807
H 2.4039 -1.6002 4.0777
C 0.1412 0.2661 0.6924
C 1.2293 -0.8075 2.4980
H 2.7416 0.1075 3.6884
H 0.1834 2.3720 1.0300
H -0.2454 -3.3808 -2.2859
C -1.9781 2.1610 -1.3459
C 0.9486 -1.5666 -2.2673
H 1.0818 1.8560 -0.3919
C -1.0020 1.9753 -0.6629
H 3.3185 -1.1586 2.6157
C 0.1632 1.6990 0.1731
O 0.2662 -1.5086 2.6684
C -3.1540 2.3933 -2.1789
H -0.7528 0.0831 1.2838
O 1.0615 -0.5147 -1.4159
O 1.2970 0.1563 1.5556

Harmonic vibrations (cm^-1): 12, 34, 45, 48, 53, 65, 85, 143, 166, 216, 229, 270, 283, 347, 374, 403, 492, 541, 603, 610, 642, 691, 738, 755, 769, 834, 884, 900, 930, 932, 965, 990, 1032, 1053, 1057, 1058, 1072, 1097, 1114, 1172, 1186, 1210, 1250, 1273, 1286, 1320, 1372, 1382, 1412, 1420, 1428, 1480, 1486, 1487, 1493, 1493, 1545, 1646, 1799, 2324, 3049, 3061, 3066, 3103, 3121, 3124, 3124, 3142, 3182, 3261, 3272, 3291
Zero-point energy: 543.1 kJ/mol
Entropy at 298.15 K (vibrations below 60 cm^-1 counted as 60): 522.5 J/(mol K)
Rotational constants (GHz): 0.912, 0.464, 0.361

### C=C(CO/C=C/CC)[S@](C)=O, C8H14O2S

25
C=C(CO/C=C/CC)[S@](C)=O C8H14O2S
C 0.6442 -0.1593 1.0523
C -0.6385 -1.4351 -2.4819
C 2.2569 0.2786 2.9274
H -1.6697 1.1613 0.8174
H 1.9968 -1.5831 1.8699
H -0.5621 2.7012 -0.6704
C -1.9578 0.4387 0.0500
H -3.0447 0.4148 -0.0146
C -1.3913 0.8676 -1.2745
O -1.3296 0.6567 -3.9070
H 0.3587 -1.0066 -2.4136
H 1.5135 0.0577 3.6922
H 3.2418 0.0398 3.3262
H -0.7252 -2.0704 -3.3599
H -0.8997 -1.9822 -1.5803
C -0.3398 -1.0527 0.9424
O -1.5997 -0.8746 0.4526
H -0.5155 2.3201 -2.4982
H 2.7624 -0.3207 0.9275
C -0.7821 2.0301 -1.4905
S -1.8149 -0.1000 -2.7302
H 0.5114 0.8603 0.7170
C 1.9700 -0.5135 1.6545
H -0.2101 -2.0790 1.2599
H 2.2250 1.3505 2.7317

Harmonic vibrations (cm^-1): 35, 47, 58, 102, 114, 160, 194, 211, 234, 267, 279, 305, 332, 370, 380, 433, 467, 569, 616, 637, 698, 744, 785, 821, 928, 930, 959, 962, 967, 978, 980, 1028, 1050, 1096, 1114, 1155, 1206, 1234, 1288, 1305, 1318, 1327, 1359, 1380, 1395, 1414, 1427, 1459, 1466, 1492, 1494, 1506, 1513, 1672, 1710, 3030, 3036, 3037, 3052, 3072, 3104, 3113, 3120, 3136, 3159, 3174, 3188, 3193, 3236
Zero-point energy: 548.0 kJ/mol
Entropy at 298.15 K (vibrations below 60 cm^-1 counted as 60): 478.8 J/(mol K)
Rotational constants (GHz): 1.769, 0.459, 0.449